Isomers of C11H19NO (computed, gas phase, 298.15 K, ±1 kJ/mol)

| isomer | enthalpy above the lowest of these (kJ/mol) |
| --- | --- |
| C1C[C@H]2COCC[C@]23CCN[C@@H]3C1 | 0.0 |
| C1C[C@H]2COCC[C@@]23CCN[C@H]3C1 | 7.6 |
| C1C[C@H]2COCC[C@]23CCN[C@H]3C1 | 11.7 |
| C1C[C@H]2COCC[C@@]23CCN[C@@H]3C1 | 90.0 |